Bond strengths (computed, gas phase, 298.15 K, from a machine-learned potential, ±1.8 kJ/mol)

FC1COC(Cl)C1:

bond: radicals formed | bond dissociation enthalpy (kJ/mol)
- C-F: [F] + ClC1C[CH]CO1 | 468.1
- C-H: F[C]1COC(Cl)C1 + [H] | 422.2
- C-H: FC1[CH]C(Cl)OC1 + [H] | 414.6
- C-H: FC1CO[C](Cl)C1 + [H] | 404.3
- C-H: FC1[CH]OC(Cl)C1 + [H] | 401.9
- C-Cl: FC1C[CH]OC1 + [Cl] | 348.1

FC1COC(F)C1:

- C-F: FC1C[CH]OC1 + [F] | 491.2
- C-F: [F] + FC1C[CH]CO1 | 469.3
- C-H: FC1[CH]C(F)OC1 + [H] | 424.2
- C-H: F[C]1COC(F)C1 + [H] | 422.7
- C-H: F[C]1CC(F)CO1 + [H] | 421.6
- C-H: FC1[CH]OC(F)C1 + [H] | 401.6